## Geometry, calculated (isolated molecules, Å, at the energy minimum)

### CS(=O)(=O)[C@]12CCS[C@]13[C@H](SCN2)[C@@H](Cl)[C@@H]3[N+](=O)[O-], C9H13ClN2O4S3

32
C9H13ClN2O4S3
N 2.243 -1.648 0.499
O -2.234 1.810 1.544
S -2.145 0.861 0.463
C -0.825 -2.117 -0.703
H -1.508 2.537 -1.077
C 0.030 0.376 2.061
H 1.747 -1.747 -2.092
C 1.812 -0.695 -1.837
N -0.700 -1.479 0.609
H -2.393 1.180 -1.879
O -3.105 -0.214 0.413
C 0.665 1.769 1.926
S 0.929 2.092 0.141
H -1.730 -2.718 -0.732
H 0.004 2.547 2.292
H 0.768 -0.346 2.395
H -0.791 0.398 2.774
C 0.455 0.036 -1.799
H -1.509 -1.699 1.175
H 2.853 0.225 -0.113
C 0.646 0.363 -0.288
S -0.976 -1.005 -2.129
H 0.029 -2.769 -0.870
H 0.393 0.901 -2.456
H -3.266 2.349 -0.841
C -2.326 1.828 -1.016
Cl 3.035 0.049 -2.876
H 1.621 1.816 2.439
C -0.443 -0.083 0.679
O 2.149 -2.751 -0.013
C 2.023 -0.431 -0.348
O 2.549 -1.434 1.661

Rotational constants (GHz): 0.420, 0.255, 0.243

### CS(=O)(=O)[C@]12CCS[C@]13[C@@H](SCN2)[C@@H](Cl)[C@@H]3[N+](=O)[O-], C9H13ClN2O4S3

32
C9H13ClN2O4S3
S 1.468 -2.121 -0.732
C 1.177 0.746 1.794
H 1.326 1.806 1.958
S -1.185 0.021 -2.062
H -0.293 -3.290 0.436
H 0.480 -1.299 -3.118
H -0.764 -2.813 -1.216
H 0.968 0.422 -2.978
C 0.159 -0.268 -3.185
O -0.468 1.025 3.381
N 0.376 0.250 2.958
O 0.592 -0.867 3.403
H 0.906 -1.389 1.301
H -0.588 2.994 0.919
H -1.208 3.010 -0.750
C -0.774 -0.037 -0.116
C 2.428 -0.144 1.499
C -0.296 -2.481 -0.290
Cl 3.767 0.767 0.788
C -1.616 1.146 0.346
H -0.294 -0.052 -4.152
H -2.046 -1.568 0.195
C 1.498 -0.874 0.540
O -2.077 -1.111 -2.173
H -1.771 1.058 1.420
H -2.581 1.202 -0.150
C -0.754 2.400 0.022
N -1.065 -1.357 0.327
S 0.899 1.873 -0.627
C 0.638 0.351 0.327
H 2.812 -0.718 2.334
O -1.712 1.318 -2.398

Rotational constants (GHz): 0.407, 0.258, 0.247

### CS(=O)(=O)[C@]12CCSC[C@H]1CCC[C@@H]2C(=O)[C@H]1CC[C@@H](O)C1, C16H26O4S2

48
C16H26O4S2
C -2.647 3.041 1.776
H -1.244 -1.009 1.994
H 3.128 -0.194 0.871
H 2.041 0.758 -1.148
H -2.766 3.406 2.794
H 0.021 -3.071 1.883
H 0.211 3.399 1.513
O 0.392 -1.736 -3.275
O 0.949 1.704 0.797
C -2.100 1.611 1.717
C 3.384 -0.532 -0.132
H 1.095 0.910 -3.254
H 2.066 -2.610 1.363
H 4.245 0.049 -0.460
C 0.099 0.790 -2.842
H 0.163 -4.420 -0.181
H 1.523 -2.938 -1.625
H -0.412 3.224 -0.694
C 2.237 -0.312 -1.108
H -3.611 3.100 1.267
C -1.374 1.513 0.331
H -0.650 0.884 -3.626
C -0.082 -3.358 -0.255
C 2.307 -2.927 0.349
C 0.261 -0.550 0.542
C -1.351 2.961 -0.209
C -1.617 3.851 1.000
H 2.566 -0.642 -2.096
H -2.157 3.086 -0.933
C -0.666 -2.858 1.060
O -0.448 4.054 1.777
S 3.915 -2.251 -0.093
H -1.924 0.851 -0.333
C 1.190 -2.596 -0.644
H -1.588 -3.395 1.284
H 2.430 -4.010 0.371
H -1.990 4.834 0.714
H 1.045 -0.674 1.294
O -1.520 -0.977 -1.895
H -2.874 0.854 1.815
C 0.015 0.957 0.550
H -1.386 1.464 2.529
H -1.796 -1.190 0.334
H -0.827 -3.259 -1.045
C 0.934 -1.067 -0.767
H -0.099 1.512 -2.055
C -0.957 -1.363 1.002
S -0.132 -0.868 -2.259

Rotational constants (GHz): 0.397, 0.180, 0.168